# Conformers, calculated (gas phase, atoms numbered as in the SMILES, hydrogens last, ±0.1 kcal/mol)

## COc1nnn(/C(=N/[C@H]2C[C@@]2(C)/C=N\O)P(C)C)c1OC

conformer	shape	ΔE (kcal/mol)
1	C1-O2-C3-N4 0°; N5-N6-C7-N8 130°; C7-N8-C9-C10 164°; C10-C11-C13-N14 -73°; C13-N14-O15-H32 179°	0.00
2	C1-O2-C3-N4 -1°; N5-N6-C7-N8 -133°; C7-N8-C9-C10 132°; C10-C11-C13-N14 142°; C13-N14-O15-H32 -176°	1.13
3	C1-O2-C3-N4 3°; N5-N6-C7-N8 124°; C7-N8-C9-C10 162°; C10-C11-C13-N14 -80°; C13-N14-O15-H32 178°	1.70
4	C1-O2-C3-N4 1°; N5-N6-C7-N8 133°; C7-N8-C9-C10 64°; C10-C11-C13-N14 -77°; C13-N14-O15-H32 179°	4.09

## COc1nnn(C(C)C)c1[N+](=O)[O-]

conformer	shape	ΔE (kcal/mol)
1	C1-O2-C3-N4 0°; N5-N6-C7-C8 -96°; N6-C10-N11-O12 -3°	0.00
2	C1-O2-C3-N4 0°; N5-N6-C7-C8 -116°; N6-C10-N11-O12 -179°	1.41

## COc1nnn([C@H](O)[C@H]2CCCC[C@H]2C(=O)O)n1

conformer	shape	ΔE (kcal/mol)
1	C1-O2-C3-N4 0°; N5-N6-C7-O8 53°; N6-C7-O8-H23 -60°; N6-C7-C9-C10 -176°; C13-C14-C15-O16 111°; C7 on C9 equatorial; C15 on C14 axial	0.00
2	C1-O2-C3-N4 0°; N5-N6-C7-O8 -109°; N6-C7-O8-H23 -176°; N6-C7-C9-C10 89°; C13-C14-C15-O16 134°; C7 on C9 equatorial; C15 on C14 axial; hydrogen bond O8-H···O16 1.87 Å	1.44
3	C1-O2-C3-N4 0°; N5-N6-C7-O8 -140°; N6-C7-O8-H23 -65°; N6-C7-C9-C10 67°; C13-C14-C15-O16 59°; C7 on C9 equatorial; C15 on C14 axial	1.95
4	C1-O2-C3-N4 -1°; N5-N6-C7-O8 53°; N6-C7-O8-H23 -59°; N6-C7-C9-C10 -174°; C13-C14-C15-O16 -59°; C7 on C9 equatorial; C15 on C14 axial	2.06
5	C1-O2-C3-N4 -179°; N5-N6-C7-O8 95°; N6-C7-O8-H23 -179°; N6-C7-C9-C10 89°; C13-C14-C15-O16 134°; C7 on C9 equatorial; C15 on C14 axial; hydrogen bond O8-H···O16 1.88 Å	2.25

## COc1nnn([C@H](O)[C@@H]2CCCC[C@H]2C(=O)O)n1

conformer	shape	ΔE (kcal/mol)
1	C1-O2-C3-N4 180°; N5-N6-C7-O8 -116°; N6-C7-O8-H23 -75°; N6-C7-C9-C10 -58°; C13-C14-C15-O16 -93°; C7 on C9 equatorial; C15 on C14 equatorial	0.00
2	C1-O2-C3-N4 0°; N5-N6-C7-O8 65°; N6-C7-O8-H23 -75°; N6-C7-C9-C10 -58°; C13-C14-C15-O16 -93°; C7 on C9 equatorial; C15 on C14 equatorial	0.53
3	C1-O2-C3-N4 -180°; N5-N6-C7-O8 -120°; N6-C7-O8-H23 -66°; N6-C7-C9-C10 -53°; C13-C14-C15-O16 -10°; C7 on C9 axial; C15 on C14 axial	0.93
4	C1-O2-C3-N4 -1°; N5-N6-C7-O8 -123°; N6-C7-O8-H23 -63°; N6-C7-C9-C10 78°; C13-C14-C15-O16 -81°; C7 on C9 equatorial; C15 on C14 equatorial	1.32
5	C1-O2-C3-N4 -1°; N5-N6-C7-O8 94°; N6-C7-O8-H23 67°; N6-C7-C9-C10 -65°; C13-C14-C15-O16 70°; C7 on C9 equatorial; C15 on C14 equatorial	1.39

## COc1nnn(C)c1C(=O)C#N

conformer	shape	ΔE (kcal/mol)
1	C1-O2-C3-N4 0°; N6-C8-C9-O10 0°	0.00
2	C1-O2-C3-N4 1°; N6-C8-C9-O10 180°	3.25

## COc1nnn(CNCS(C)(=O)=O)n1

conformer	shape	ΔE (kcal/mol)
1	C1-O2-C3-N4 1°; N5-N6-C7-N8 -92°; N6-C7-N8-C9 -62°; C7-N8-C9-S10 -173°; N8-C9-S10-C11 66°	0.00
2	C1-O2-C3-N4 -178°; N5-N6-C7-N8 -87°; N6-C7-N8-C9 -68°; C7-N8-C9-S10 -88°; N8-C9-S10-C11 -62°	0.08
3	C1-O2-C3-N4 -179°; N5-N6-C7-N8 -106°; N6-C7-N8-C9 65°; C7-N8-C9-S10 89°; N8-C9-S10-C11 62°	0.30
4	C1-O2-C3-N4 1°; N5-N6-C7-N8 -93°; N6-C7-N8-C9 -66°; C7-N8-C9-S10 97°; N8-C9-S10-C11 -130°	0.96
5	C1-O2-C3-N4 -1°; N5-N6-C7-N8 95°; N6-C7-N8-C9 73°; C7-N8-C9-S10 66°; N8-C9-S10-C11 -103°	1.67